Calculated electron affinities of radicals (gas phase, 298.15 K, ±0.5 kcal/mol)

| radical | anion | electron affinity (kcal/mol) |
| --- | --- | --- |
| CC([CH]C(=O)O)=NO | CC([CH-]C(=O)O)=NO | 51.0 |
| CC(CC([O])=O)=NO | CC(CC(=O)[O-])=NO | 84.4 |
| [C]#CCNS(=O)(=O)CO | [C-]#CCNS(=O)(=O)CO | 97.6 |
| C#CC[N]S(=O)(=O)CO | C#CC[N-]S(=O)(=O)CO | 80.2 |
| C#CCNS(=O)(=O)[CH]O | C#CCNS(=O)(=O)[CH-]O | 41.5 |
| C#CCNS(=O)(=O)C[O] | C#CCNS(=O)(=O)C[O-] | 77.7 |
| [CH2]C(=O)C1=CC1C | [CH2-]C(=O)C1=CC1C | 49.6 |